## Bond dissociation enthalpies of O=Cc1ncc(NO)c(S(=O)(=O)Nc2csnc2Cl)n1, calculated (gas phase, 298.15 K, ±0.03 eV)

bond,radicals formed,bond dissociation enthalpy (eV)
C-H,O=Cc1ncc(NO)c(S(=O)(=O)Nc2[c]snc2Cl)n1 + [H] (hydrogen atom),5.148
C-N,[NH]S(=O)(=O)c1nc(C=O)ncc1NO + Clc1[c]csn1,4.825
C-H,O=Cc1n[c]c(NO)c(S(=O)(=O)Nc2csnc2Cl)n1 + [H] (hydrogen atom),4.685
C-Cl,O=Cc1ncc(NO)c(S(=O)(=O)Nc2[c]nsc2)n1 + [Cl] (chlorine atom),4.168
C-C,[CH]=O (formyl radical) + O=S(=O)(Nc1csnc1Cl)c1n[c]ncc1NO,4.100
C-H,O=[C]c1ncc(NO)c(S(=O)(=O)Nc2csnc2Cl)n1 + [H] (hydrogen atom),4.041
N-H,O=Cc1ncc(NO)c(S(=O)(=O)[N]c2csnc2Cl)n1 + [H] (hydrogen atom),3.977
C-N,O=Cc1nc[c]c(S(=O)(=O)Nc2csnc2Cl)n1 + [NH]O,3.952
N-H,O=Cc1ncc([N]O)c(S(=O)(=O)Nc2csnc2Cl)n1 + [H] (hydrogen atom),3.516
C-S,O=Cc1n[c]c(NO)cn1 + O=[S](=O)Nc1csnc1Cl,3.409
O-H,[O]Nc1cnc(C=O)nc1S(=O)(=O)Nc1csnc1Cl + [H] (hydrogen atom),3.261
N-S,O=Cc1ncc(NO)c([S](=O)=O)n1 + [NH]c1csnc1Cl,2.829
N-O,[NH]c1cnc(C=O)nc1S(=O)(=O)Nc1csnc1Cl + [OH] (hydroxyl radical),2.384